## Calculated conformers of NC(=O)C[C@H](CC=O)B(O)O (gas phase, atoms numbered as in the SMILES, hydrogens last, from a machine-learned potential, ±0.4 kJ/mol)

conformer	shape	energy above the lowest (kJ/mol)
1	H12-N1-C2-O3 -164°; N1-C2-C4-C5 -102°; C2-C4-C5-C6 60°; C4-C5-C6-C7 62°; C5-C6-C7-O8 -93°; hydrogen bond N1-H···O8 2.13 Å; hydrogen bond O10-H···O3 1.76 Å	0.00
2	H12-N1-C2-O3 -8°; N1-C2-C4-C5 -144°; C2-C4-C5-C6 68°; C4-C5-C6-C7 63°; C5-C6-C7-O8 -96°	32.10
3	H12-N1-C2-O3 -10°; N1-C2-C4-C5 159°; C2-C4-C5-C6 -65°; C4-C5-C6-C7 -73°; C5-C6-C7-O8 -7°	32.67
4	H12-N1-C2-O3 174°; N1-C2-C4-C5 -158°; C2-C4-C5-C6 71°; C4-C5-C6-C7 162°; C5-C6-C7-O8 -14°	33.95
5	H12-N1-C2-O3 -179°; N1-C2-C4-C5 -155°; C2-C4-C5-C6 72°; C4-C5-C6-C7 164°; C5-C6-C7-O8 -120°	37.58